# Calculated isomers (isolated molecules, 298.15 K)

## C9H12N4O4S2 (±0.013 eV)

isomer: ΔH relative to the lowest isomer listed (eV)
C=CN(/C(=N\O)NO)S(=O)(=O)c1cnccc1SC: 0.139
C=CN(/C(=N/O)NO)S(=O)(=O)c1cnccc1SC: 0.000

## C4H10FNOS (±0.008 eV)

C[S@@](=O)[C@H](CN)CF: 0.000
C[S@@](=O)[C@@H](CN)CF: 0.056

## C11H18N6O2 (±0.04 eV)

NC[C@@]1(O)CCCC[C@H]1/N=C(/NO)c1ncncn1: 0.611
O=C(N[C@@H]1CCCCN1)N[C@H]1CNCc2onnc21: 0.000
CC(C)(C)N(C(=O)N[C@@H]1CNCO1)c1cncnn1: 0.154

## C4H7ClO (±0.007 eV)

C/C=C\[C@@H](O)Cl: 0.063
C/C=C/[C@@H](O)Cl: 0.000

## C11H6N4O4S (±0.013 eV)

O=C(Oc1cnon1)c1ccc2nsc(/C=N\O)c2c1: 0.000
O=C(Oc1cnon1)c1ccc2nsc(/C=N/O)c2c1: 0.065

## C18H26N2O2S2 (±0.015 eV)

CN[C@@H]1CCC[C@@H](CSc2cccnc2C=O)O[C@H]2CCSC[C@H]21: 0.000
CN[C@@H]1CCC[C@@H](CSc2cccnc2C=O)O[C@@H]2CCSC[C@H]12: 0.155
CN[C@@H]1CCC[C@H](CSc2cccnc2C=O)O[C@@H]2CCSC[C@@H]12: 0.024
CN[C@@H]1CCC[C@@H](CSc2cccnc2C=O)O[C@H]2CCSC[C@@H]21: 0.097

## C13H13FO (±0.011 eV)

Fc1ccc([C@@H]2C[C@@H]2/C=C\[C@@H]2CO2)cc1: 0.115
Fc1ccc([C@@H]2C[C@@H]2/C=C/[C@H]2CO2)cc1: 0.000
Fc1ccc([C@@H]2C[C@@H]2/C=C\[C@H]2CO2)cc1: 0.071
Fc1ccc([C@@H]2C[C@H]2/C=C/[C@@H]2CO2)cc1: 0.027

## C8H14ClNO2 (±0.01 eV)

O/N=C\OCC[C@@H]1CC[C@@H](Cl)C1: 0.083
O/N=C/OCC[C@@H]1CC[C@H](Cl)C1: 0.015
O/N=C\OCC[C@@H]1CC[C@H](Cl)C1: 0.075
O/N=C/OCC[C@@H]1CC[C@@H](Cl)C1: 0.000